Dissociation curves, computed (isolated molecules, molecules kept rigid in the shapes that they have in contact, zero with the same shapes far apart, from a machine-learned potential, ±0.1 kcal/mol)

**O=C1OC[C@@H]1F and COC, C···O**

distance (Å)  energy (kcal/mol)
2.53          -2.0
2.73          -4.4
2.93          -4.9
3.13          -4.6
3.33          -4.1
3.63          -3.2
3.93          -2.4
4.43          -1.6
4.93          -1.1
5.93          -0.5
6.93          -0.3
8.93          -0.1

**BCN(C)C and c1ccccc1, B···C**

distance (Å)  energy (kcal/mol)
2.66          -2.0
2.86          -3.9
3.06          -4.3
3.26          -4.0
3.46          -3.5
3.76          -2.7
4.06          -2.0
4.56          -1.2
5.06          -0.7
6.06          -0.3
7.06          -0.1
9.06          0.0

**[Cl-] and NO, Cl···H**

distance (Å)  energy (kcal/mol)
1.66          -6.6
1.86          -12.3
2.06          -13.6
2.26          -12.9
2.46          -11.5
2.76          -9.2
3.06          -7.1
3.56          -4.7
4.06          -3.2
5.06          -1.5
6.06          -0.8
8.06          -0.3

**O=C[C@@H](O)CO and Nc1ccccc1, H···N**

distance (Å)  energy (kcal/mol)
1.60          -3.1
1.80          -8.1
2.00          -9.2
2.20          -8.6
2.40          -7.4
2.70          -5.5
3.00          -4.0
3.50          -2.3
4.00          -1.3
5.00          -0.5
6.00          -0.2
8.00          0.0

**C[SiH2]CF and CBr, Si···Br**

distance (Å)  energy (kcal/mol)
4.19          -2.1
4.39          -3.5
4.59          -3.8
4.79          -3.6
4.99          -3.2
5.29          -2.5
5.59          -1.9
6.09          -1.2
6.59          -0.8
7.59          -0.4
8.59          -0.2
10.59         -0.1

**CC(=O)NCO and NC=O, O···H**

distance (Å)  energy (kcal/mol)
1.53          -5.7
1.73          -12.7
1.93          -14.3
2.13          -13.5
2.33          -11.8
2.63          -9.2
2.93          -7.0
3.43          -4.4
3.93          -2.9
4.93          -1.4
5.93          -0.8
7.93          -0.3